A distorted molecule, computed positions (Å) and forces (eV/Å, ±0.009). Atoms in the order of the SMILES, hydrogens last

## C1=C[C@H]2C(=C1)C=C[C@H]2c1ccncc1

Energy above the relaxed shape: 0.40 eV

25
positions, forces
C -1.85 -1.63 -1.39 0.02 -0.02 0.03
C -0.65 -1.91 -0.81 -0.06 0.01 -0.07
C 0.35 -0.91 -1.32 -0.22 -0.48 0.05
C -0.50 0.06 -2.10 -0.66 -0.36 -0.28
C -1.77 -0.40 -2.18 0.10 -0.02 0.03
C 0.24 1.30 -2.22 -2.63 -0.64 -1.98
C 1.18 1.21 -1.34 5.47 4.40 2.28
C 1.26 0.02 -0.48 -0.51 -1.18 0.30
C 0.73 0.27 0.91 -0.02 0.04 0.02
C 1.48 -0.07 2.04 -0.04 0.01 0.00
C 0.95 0.15 3.30 -0.02 0.00 -0.02
N -0.26 0.66 3.52 0.04 -0.02 0.00
C -0.98 0.98 2.44 -0.02 0.02 -0.01
C -0.54 0.81 1.13 0.05 -0.02 0.00
H -2.74 -2.23 -1.28 -0.01 -0.01 0.00
H -0.42 -2.77 -0.22 0.01 -0.02 0.02
H 1.00 -1.43 -2.03 0.01 0.00 0.00
H -2.61 0.09 -2.64 -0.01 0.01 -0.01
H -0.01 2.13 -2.86 0.14 0.04 0.09
H 1.95 2.09 -1.16 -1.65 -1.90 -0.36
H 2.27 -0.38 -0.38 0.01 0.13 -0.08
H 2.47 -0.49 1.93 0.03 -0.01 0.00
H 1.52 -0.11 4.18 0.01 0.00 0.01
H -1.96 1.39 2.63 -0.01 0.00 0.00
H -1.17 1.09 0.30 -0.03 0.01 -0.01